Computed geometry (isolated molecules, Å, at the energy minimum)

49
C17H25O5PS
C -0.7576 1.2875 0.0037
H 0.5590 0.2466 -2.2265
H -6.1879 0.8510 -0.8729
C 3.2949 -2.8298 0.5456
H -2.4747 2.3514 0.8668
C -2.9989 -0.7218 0.6202
C -0.5234 0.1157 -2.2194
P 2.3549 -1.9048 -0.7383
H 2.3672 3.8413 1.0704
C -2.0494 2.1345 -0.1131
H 4.3407 0.5592 -1.6381
S -0.4473 1.0143 1.7696
C 2.1510 0.5325 0.8290
O -4.9001 2.4991 0.0078
H -2.9512 1.4954 -1.9751
H 4.3376 -2.5145 0.5837
O 3.6574 1.8431 -0.1702
H -1.8623 3.0891 -0.5987
H 0.8162 -1.0034 1.4389
H -2.9137 -0.8450 -1.4858
C 1.0734 0.0168 1.7275
H 1.7524 2.8210 2.3716
C 2.5794 2.9647 1.6819
H -2.4646 -1.7818 2.9415
C -4.4804 1.5392 -0.5793
H -2.2275 -3.3983 2.2131
H 3.1807 -1.4914 -2.9873
C -1.0194 -0.0114 -0.7832
H 4.5317 -1.8643 -1.8901
C 2.7644 -0.2108 -0.2518
O -5.2892 0.6016 -1.1217
C 3.5031 -2.1139 -2.1535
H -0.7608 -0.7816 -2.7907
O -3.7897 -0.1925 1.3591
H 3.4660 -3.1536 -2.4760
H 2.8387 -2.6640 1.5210
C -3.0370 1.2718 -0.9088
H -0.5250 -0.8682 -0.3293
C -2.7688 -2.4612 2.1487
H 3.2436 -3.8961 0.3263
H 3.4894 3.1623 2.2486
H -0.9631 0.9736 -2.7302
O -2.4248 -1.9060 0.8751
C 3.6602 0.6441 -0.8108
H 1.3957 -0.0139 2.7694
H 0.1093 1.8094 -0.4011
C -2.5476 -0.1668 -0.7142
H -3.8404 -2.6300 2.2126
C 2.7374 1.7601 0.8339
SMILES: COC(=O)[C@@H]1[C@@H](C)[C@H](SCc2c(P(C)C)coc2C)C[C@@H]1C(=O)O